# Conformers (calculated, isolated molecules, atoms numbered as in the SMILES, hydrogens last, from a machine-learned potential, ±0.004 eV)

## C[S@](=O)NC(=O)NS(C)(=O)=O

| conformer | shape | energy above the lowest (eV) |
| --- | --- | --- |
| 1 | C1-S2-N4-C5 -171°; S2-N4-C5-O6 38°; N4-C5-N7-S8 37°; C5-N7-S8-C9 58°; hydrogen bond N4-H···O11 1.97 Å | 0.000 |
| 2 | C1-S2-N4-C5 -168°; S2-N4-C5-O6 12°; N4-C5-N7-S8 -17°; C5-N7-S8-C9 -70°; hydrogen bond N4-H···O10 2.00 Å | 0.075 |
| 3 | C1-S2-N4-C5 -76°; S2-N4-C5-O6 2°; N4-C5-N7-S8 13°; C5-N7-S8-C9 72°; hydrogen bond N4-H···O11 2.04 Å | 0.078 |
| 4 | C1-S2-N4-C5 -80°; S2-N4-C5-O6 19°; N4-C5-N7-S8 -7°; C5-N7-S8-C9 -76°; hydrogen bond N4-H···O10 2.02 Å | 0.093 |
| 5 | C1-S2-N4-C5 -176°; S2-N4-C5-O6 153°; N4-C5-N7-S8 169°; C5-N7-S8-C9 64°; hydrogen bond N7-H···O3 2.16 Å | 0.183 |

## O=C(O)/C=N/Cc1ccc([N+](=O)[O-])cc1

| conformer | shape | energy above the lowest (eV) |
| --- | --- | --- |
| 1 | O1-C2-O3-H16 180°; O1-C2-C4-N5 180°; C4-N5-C6-C7 -122°; N5-C6-C7-C8 -62°; C9-C10-N11-O12 179°; hydrogen bond O3-H···N5 2.06 Å | 0.000 |
| 2 | O1-C2-O3-H16 -180°; O1-C2-C4-N5 179°; C4-N5-C6-C7 -124°; N5-C6-C7-C8 -57°; C9-C10-N11-O12 180°; hydrogen bond O3-H···N5 2.06 Å | 0.000 |
| 3 | O1-C2-O3-H16 179°; O1-C2-C4-N5 -180°; C4-N5-C6-C7 -118°; N5-C6-C7-C8 101°; C9-C10-N11-O12 179°; hydrogen bond O3-H···N5 2.06 Å | 0.002 |
| 4 | O1-C2-O3-H16 -180°; O1-C2-C4-N5 180°; C4-N5-C6-C7 123°; N5-C6-C7-C8 -46°; C9-C10-N11-O12 178°; hydrogen bond O3-H···N5 2.06 Å | 0.007 |

## O=C(O)/C=N\Cc1ccc([N+](=O)[O-])cc1

| conformer | shape | energy above the lowest (eV) |
| --- | --- | --- |
| 1 | O1-C2-O3-H16 0°; O1-C2-C4-N5 -1°; C4-N5-C6-C7 -178°; N5-C6-C7-C8 170°; C9-C10-N11-O12 -180° | 0.000 |
| 2 | O1-C2-O3-H16 0°; O1-C2-C4-N5 20°; C4-N5-C6-C7 -103°; N5-C6-C7-C8 108°; C9-C10-N11-O12 0° | 0.006 |

## O=C(/C=C/[N+](=O)[O-])OCOc1ccccc1

| conformer | shape | energy above the lowest (eV) |
| --- | --- | --- |
| 1 | O1-C2-C3-C4 0°; C3-C4-N5-O6 179°; O1-C2-O8-C9 -4°; C2-O8-C9-O10 -82°; O8-C9-O10-C11 -77° | 0.000 |
| 2 | O1-C2-C3-C4 3°; C3-C4-N5-O6 1°; O1-C2-O8-C9 -4°; C2-O8-C9-O10 -81°; O8-C9-O10-C11 -75° | 0.000 |
| 3 | O1-C2-C3-C4 171°; C3-C4-N5-O6 -180°; O1-C2-O8-C9 -8°; C2-O8-C9-O10 -82°; O8-C9-O10-C11 -73° | 0.011 |

## O=C(/C=C\[N+](=O)[O-])OCOc1ccccc1

| conformer | shape | energy above the lowest (eV) |
| --- | --- | --- |
| 1 | O1-C2-C3-C4 -103°; C3-C4-N5-O6 8°; O1-C2-O8-C9 6°; C2-O8-C9-O10 -175°; O8-C9-O10-C11 -78° | 0.000 |
| 2 | O1-C2-C3-C4 -99°; C3-C4-N5-O6 4°; O1-C2-O8-C9 3°; C2-O8-C9-O10 -85°; O8-C9-O10-C11 -75° | 0.015 |
| 3 | O1-C2-C3-C4 -174°; C3-C4-N5-O6 85°; O1-C2-O8-C9 -3°; C2-O8-C9-O10 -82°; O8-C9-O10-C11 -76° | 0.026 |

## C1CC[C@H]2CCCS[C@H]2NC1

| conformer | shape | energy above the lowest (eV) |
| --- | --- | --- |
| 1 | C3 on C4 equatorial; N10 on C9 axial | 0.000 |
| 2 | C3 on C4 equatorial; N10 on C9 axial | 0.066 |
| 3 | C3 on C4 equatorial; N10 on C9 axial | 0.146 |
| 4 | differs in other angles | 0.192 |
| 5 | differs in other angles | 0.199 |